Torsional energies, calculated (gas phase, the rest relaxed at each angle, atoms numbered as in the SMILES, hydrogens last, ±0.004 eV)

**Fc1ccc([C@@H]2COCO2)cc1**

C4-C5-C6-C7 angle (degrees),relative energy (eV)
0,0.084
60,0.012
120,0.027
180,0.097
240,0.012
300,0.027

**c1cc([C@@H]2CO2)[nH]n1**

C2-C3-C4-C5 angle (degrees),relative energy (eV)
0,0.096
60,0.090
120,0.146
180,0.103
240,0.000
300,0.094

**CC(=O)N(C)C[SiH3]**

C2-N4-C6-Si7 angle (degrees),relative energy (eV)
0,0.000
60,0.087
120,0.138
180,0.215
240,0.138
300,0.087

**Fc1ccc([C@@H]2C=CC3=CC=C[C@@H]32)cc1**

C4-C5-C6-C7 angle (degrees),relative energy (eV)
0,0.068
60,0.000
120,0.136
180,0.068
240,0.000
300,0.131

**C=CC[P@@H]C**

C1-C2-C3-P4 angle (degrees),relative energy (eV)
0,0.055
60,0.083
120,0.000
180,0.127
240,0.023
300,0.070